Bond dissociation enthalpies of O=C=CC=CC1CO1, calculated (gas phase, 298.15 K, ±0.5 kcal/mol):

| bond | radicals formed | bond dissociation enthalpy (kcal/mol) |
| --- | --- | --- |
| C-C | [CH]=C=O + [CH]=CC1CO1 | 108.0 |
| C-C | [CH]=CC=C=O + [CH]1CO1 | 108.7 |
| C-H | O=C=[C]C=CC1CO1 + hydrogen atom, [H] | 95.7 |
| C-H | O=C=C[C]=CC1CO1 + hydrogen atom, [H] | 106.5 |
| C-H | O=C=CC=[C]C1CO1 + hydrogen atom, [H] | 110.4 |
| C-H | O=C=CC=C[C]1CO1 + hydrogen atom, [H] | 89.5 |
| C-H | O=C=CC=CC1[CH]O1 + hydrogen atom, [H] | 103.6 |